Bond strengths of CSCC(C)CS (computed, gas phase, 298.15 K, ±1.8 kJ/mol)

| bond | radicals formed | bond dissociation enthalpy (kJ/mol) |
| --- | --- | --- |
| C-H | [CH2]C(CS)CSC + hydrogen atom ([H]) | 429 |
| C-H | CSC[C](C)CS + hydrogen atom ([H]) | 398 |
| C-H | CSCC(C)[CH]S + hydrogen atom ([H]) | 395 |
| C-H | [CH2]SCC(C)CS + hydrogen atom ([H]) | 392 |
| C-H | CS[CH]C(C)CS + hydrogen atom ([H]) | 390 |
| C-C | CSC[CH]CS + methyl radical ([CH3]) | 364 |
| S-H | CSCC(C)C[S] + hydrogen atom ([H]) | 364 |
| C-C | C[CH]CSC + [CH2]S | 341 |
| C-C | [CH2]SC + C[CH]CS | 335 |
| C-S | [CH2]C(C)CSC + sulfanyl radical ([SH]) | 317 |
| C-S | C[S] + [CH2]C(C)CS | 310 |
| C-S | methyl radical ([CH3]) + CC(C[S])CS | 307 |